## Geometry (computed, gas phase, Å, at the energy minimum)

39
C14H20N2O2S
C 0.3772 0.2771 0.9311
O 4.5389 -1.4646 -1.5166
C -2.3966 0.7191 3.9511
H -0.5282 0.6577 -1.7032
H -0.4806 -0.8630 2.5482
H -0.1264 -0.8255 -3.3736
H -2.9044 -1.5939 2.4471
H 3.5335 1.6776 -4.0661
C 1.6860 1.3186 -2.9212
O -0.0499 -1.1950 -2.4914
C 0.0425 -0.7430 -0.1813
C 3.7044 0.2861 -2.3960
H -2.0085 -1.2242 -0.8242
S -0.9251 1.3988 3.1394
C -1.9453 -0.2104 1.1260
H -3.9956 -0.8516 1.2881
C -3.5298 0.4006 2.9829
H -2.7051 1.4698 4.6772
H -1.4211 -2.2058 0.5055
H -2.1876 0.7370 0.6293
C -3.1450 -0.6515 1.9429
N 1.4997 0.4641 -1.7275
C 3.2101 1.5429 -3.0380
H 1.1237 2.2429 -2.8076
H 3.5214 2.4091 -2.4542
C -1.4142 -1.1973 0.0880
C -0.7060 0.0441 1.9750
C 2.6624 -0.3112 -1.6535
N 4.8251 -0.3682 -2.3349
H 0.7096 -1.6041 -0.1277
H 1.3372 0.8015 -3.8252
H 2.9086 -2.2293 -0.5008
C 3.2319 -1.4145 -1.1203
H -2.1043 -0.1766 4.5037
H -3.8305 1.3202 2.4764
H -4.3899 0.0496 3.5577
H 1.3881 0.1645 1.3180
H 0.2889 1.2943 0.5422
C 0.2048 -0.1458 -1.5664
SMILES: O[C@@H]([C@@H]1C[C@H]2CCCS[C@@H]2C1)N1CCc2nocc21